# Geometry and vibrations of C=CC[C@@H]1CC[C@H]1c1ccc(Cl)cc1, C13H15Cl, calculated (isolated molecules, Å, at the energy minimum)

Frequencies (harmonic, cm-1): 33, 38, 68, 70, 102, 138, 189, 217, 264, 295, 357, 374, 396, 416, 436, 490, 526, 566, 640, 656, 699, 726, 778, 816, 838, 848, 890, 918, 932, 940, 944, 963, 975, 980, 1013, 1030, 1034, 1047, 1098, 1116, 1120, 1132, 1158, 1197, 1219, 1224, 1241, 1251, 1261, 1264, 1291, 1302, 1314, 1324, 1332, 1372, 1399, 1443, 1458, 1486, 1489, 1509, 1532, 1619, 1646, 1694, 3014, 3032, 3044, 3057, 3064, 3066, 3116, 3130, 3137, 3145, 3175, 3179, 3209, 3210, 3234
Zero-point energy: 640 kJ/mol
Entropy at 298.15 K (vibrations below 60 cm^-1 counted as 60): 485.8 J/(mol K)
Rotational constants (GHz): 1.090, 0.323, 0.277

29
C=CC[C@@H]1CC[C@H]1c1ccc(Cl)cc1
C -0.446 -2.521 1.893
C -1.008 -2.208 0.726
C -0.354 -2.393 -0.607
C -0.153 -1.072 -1.328
C 0.691 -1.039 -2.619
C 1.263 0.316 -2.154
C 0.830 -0.041 -0.710
C 0.312 1.024 0.205
C -0.710 1.886 -0.199
C -1.209 2.863 0.653
C -0.677 2.983 1.930
Cl -1.298 4.196 3.001
C 0.341 2.146 2.359
C 0.825 1.172 1.492
H -0.956 -2.343 2.829
H 0.540 -2.965 1.938
H -1.995 -1.758 0.721
H 0.615 -2.883 -0.475
H -0.965 -3.048 -1.235
H -1.117 -0.586 -1.501
H 1.453 -1.820 -2.602
H 0.168 -1.073 -3.572
H 2.318 0.519 -2.322
H 0.675 1.148 -2.540
H 1.636 -0.587 -0.212
H -1.131 1.797 -1.192
H -2.001 3.526 0.337
H 0.742 2.252 3.356
H 1.612 0.510 1.828